Computed electron affinities of radicals (gas phase, 298.15 K, machine-learned potential, ±2 kJ/mol):

| radical | anion | electron affinity (kJ/mol) |
| --- | --- | --- |
| C1=c2ccccc2=C[N]1 | c1ccc2c[n-]cc2c1 | 198 |
| C1=c2ccccc2=N[N]1 | c1ccc2n[n-]cc2c1 | 272 |